Acidities, computed (isolated molecules, 298.15 K, from a machine-learned potential, ±0.5 kcal/mol):

CCCC(=O)N=[N+]=[N-]

ion formed,atom,deprotonation enthalpy (kcal/mol)
CC[CH-]C(=O)N=[N+]=[N-],C,356.5

CN(C)CC(=O)N=[N+]=[N-]

ion formed,atom,deprotonation enthalpy (kcal/mol)
CN(C)[CH-]C(=O)N=[N+]=[N-],C,354.3

CSCC(=O)N=[N+]=[N-]

ion formed,atom,deprotonation enthalpy (kcal/mol)
CS[CH-]C(=O)N=[N+]=[N-],C,346.2

C[Si](C)(C)CC(=O)N=[N+]=[N-]

ion formed,atom,deprotonation enthalpy (kcal/mol)
C[Si](C)(C)[CH-]C(=O)N=[N+]=[N-],C,348.2

Cc1ccc(CC(=O)N=[N+]=[N-])cc1

ion formed,atom,deprotonation enthalpy (kcal/mol)
Cc1ccc([CH-]C(=O)N=[N+]=[N-])cc1,C,341.2

N#CCC(=O)N=[N+]=[N-]

ion formed,atom,deprotonation enthalpy (kcal/mol)
N#C[CH-]C(=O)N=[N+]=[N-],C,327.6